Computed positions (Å), displacements from the relaxed shape (Å), forces (eV/Å, ±0.009) and work on the way back, half of force times distance (eV), a distorted molecule. Atoms in the order of the SMILES, hydrogens last

## C=C(C)NC(=S)NCC#N

19
positions, displacements, forces, work
C -1.764 0.449 -0.696 -0.022 -0.041 -0.046 1.499 3.928 2.062 0.144
C -0.961 1.006 0.402 0.178 -0.044 -0.004 -15.907 9.631 -13.357 1.601
C -1.360 2.734 1.031 0.028 0.270 0.201 0.775 -1.011 -15.936 1.727
N -0.276 0.504 1.151 -0.041 0.117 -0.104 13.246 -9.546 15.316 1.626
C 0.699 -0.534 0.847 0.021 0.061 -0.148 0.592 1.357 9.961 0.690
S 1.758 -1.217 2.255 0.174 0.033 0.031 -2.402 1.358 -2.668 0.228
N 0.944 -0.818 -0.309 0.139 0.153 -0.014 -0.964 -2.039 -9.330 0.158
C 1.845 -1.959 -0.709 0.000 -0.065 -0.017 3.340 8.346 -5.794 0.222
C 1.729 -2.078 -2.327 0.068 0.161 -0.222 3.932 7.389 28.383 2.422
N 1.562 -2.412 -3.271 0.053 0.077 -0.049 -4.101 -8.054 -24.739 -0.187
H -2.443 1.237 -1.194 -0.040 0.146 0.059 1.341 -1.913 0.457 0.153
H -1.595 -0.567 -0.996 0.041 -0.014 -0.093 -0.458 -0.227 -0.308 -0.007
H -1.751 2.502 1.798 -0.012 0.008 -0.065 -4.568 -2.097 10.669 0.328
H -0.470 3.097 0.692 -0.001 0.047 -0.085 2.375 1.564 0.724 -0.005
H -2.173 3.104 0.097 -0.030 0.178 -0.104 2.048 -0.934 3.192 0.280
H -0.337 0.712 2.288 -0.156 0.003 0.081 0.815 -0.752 -3.809 0.219
H 0.270 -0.391 -1.147 -0.103 0.011 -0.141 2.066 -1.048 2.668 0.300
H 2.959 -1.570 -0.523 0.118 -0.096 0.022 -2.339 -0.807 -0.357 0.103
H 1.782 -2.760 -0.178 -0.001 0.033 -0.096 -1.288 -5.146 2.865 0.222

Sum of the work: 10.224 eV. Energy above the relaxed shape: 10.131 eV